**Conformers (computed, isolated molecules, atoms numbered as in the SMILES, hydrogens last, machine-learned potential, ±0.1 kcal/mol)**

CC(C)c1cccc(C(=O)NCN(C)C)c1:

conformer: shape, ΔE (kcal/mol)
- 1: C1-C2-C4-C5 119°; C7-C8-C9-O10 -22°; C8-C9-N11-C12 179°; C9-N11-C12-N13 -98°; N11-C12-N13-C14 -62°, 0.00
- 2: C1-C2-C4-C5 61°; C7-C8-C9-O10 -158°; C8-C9-N11-C12 176°; C9-N11-C12-N13 -95°; N11-C12-N13-C14 63°, 0.01
- 3: C1-C2-C4-C5 -150°; C7-C8-C9-O10 155°; C8-C9-N11-C12 179°; C9-N11-C12-N13 -99°; N11-C12-N13-C14 64°, 0.13
- 4: C1-C2-C4-C5 58°; C7-C8-C9-O10 154°; C8-C9-N11-C12 173°; C9-N11-C12-N13 -110°; N11-C12-N13-C14 -168°, 0.57
- 5: C1-C2-C4-C5 -124°; C7-C8-C9-O10 -25°; C8-C9-N11-C12 175°; C9-N11-C12-N13 -109°; N11-C12-N13-C14 -168°, 0.65

CCCNC(=O)c1cccc(C(=O)OC)c1:

- 1: C1-C2-C3-N4 179°; C2-C3-N4-C5 -79°; C3-N4-C5-O6 -3°; N4-C5-C7-C8 -161°; C10-C11-C12-O13 179°, 0.00
- 2: C1-C2-C3-N4 -63°; C2-C3-N4-C5 -86°; C3-N4-C5-O6 -2°; N4-C5-C7-C8 158°; C10-C11-C12-O13 -179°, 0.09
- 3: C1-C2-C3-N4 -62°; C2-C3-N4-C5 100°; C3-N4-C5-O6 1°; N4-C5-C7-C8 159°; C10-C11-C12-O13 180°, 0.14
- 4: C1-C2-C3-N4 -62°; C2-C3-N4-C5 -78°; C3-N4-C5-O6 -4°; N4-C5-C7-C8 -158°; C10-C11-C12-O13 0°, 0.38
- 5: C1-C2-C3-N4 63°; C2-C3-N4-C5 83°; C3-N4-C5-O6 0°; N4-C5-C7-C8 -158°; C10-C11-C12-O13 0°, 0.41